Electron affinities of radicals (computed, isolated molecules, 298.15 K, machine-learned potential, ±2 kJ/mol)

radical: anion; electron affinity (kJ/mol)
CC(=O)CC(=O)c1cccc(C[NH])c1: CC(=O)CC(=O)c1cccc(C[NH-])c1; 135.7
CN(C)C(=O)[CH]Br: CN(C)C(=O)[CH-]Br; 182.3
[CH2]S(=O)(=O)c1cc(NC(C)=O)[nH]n1: [CH2-]S(=O)(=O)c1cc(NC(C)=O)[nH]n1; 216.4
[CH2]C(=O)CC(=O)c1cccc(CN)c1: [CH2-]C(=O)CC(=O)c1cccc(CN)c1; 221.5
[CH2]C(=O)c1cccnc1C1CCC1: [CH2-]C(=O)c1cccnc1C1CCC1; 223.0
C#CCCC([O])O: C#CCCC([O-])O; 252.7
O=C([CH]c1ccccc1)c1cccc([N+](=O)[O-])c1: O=C([CH-]c1ccccc1)c1cccc([N+](=O)[O-])c1; 255.6
[CH2]C(=O)Nc1cc(S(C)(=O)=O)n[nH]1: [CH2-]C(=O)Nc1cc(S(C)(=O)=O)n[nH]1; 259.6
CC(=O)[CH]C(=O)c1cccc(CN)c1: CC(=O)[CH-]C(=O)c1cccc(CN)c1; 291.1
C#CC=NC(=O)[CH]c1ccc(C#N)cc1: C#CC=NC(=O)[CH-]c1ccc(C#N)cc1; 292.6
[C]#CCCN=C(C)OC: [C-]#CCCN=C(C)OC; 293.3
[C]#CCC=Cc1cccc(C(=O)O)c1: [C-]#CCC=Cc1cccc(C(=O)O)c1; 308.5
[C]#CCCC(O)O: [C-]#CCCC(O)O; 335.3
CC(=O)[N]c1cc(S(C)(=O)=O)n[nH]1: CC(=O)[N-]c1cc(S(C)(=O)=O)n[nH]1; 335.6
C#CCC=Cc1cccc(C([O])=O)c1: C#CCC=Cc1cccc(C(=O)[O-])c1; 353.7
CC(=O)NC1=CC(S(C)(=O)=O)=N[N]1: CC(=O)Nc1cc(S(C)(=O)=O)n[n-]1; 355.9
[C]#CC=NC(=O)Cc1ccc(C#N)cc1: [C-]#CC=NC(=O)Cc1ccc(C#N)cc1; 405.5